# Bond dissociation enthalpy by substituent, calculated (gas phase, 298.15 K, ±0.6 kcal/mol)

substituent,molecule,product,bond dissociation enthalpy (kcal/mol)
nitro,O=[N+]([O-])CCCCCc1ccccc1,O=[N+]([O-])CCCC[CH]c1ccccc1 + [H],88.5
hydroxymethyl,OCCCCCCc1ccccc1,OCCCCC[CH]c1ccccc1 + [H],88.3
vinyl,C=CCCCCCc1ccccc1,C=CCCCC[CH]c1ccccc1 + [H],88.1
formyl,O=CCCCCCc1ccccc1,O=CCCCC[CH]c1ccccc1 + [H],89.0
acetamido,CC(=O)NCCCCCc1ccccc1,CC(=O)NCCCC[CH]c1ccccc1 + [H],89.5
aminomethyl,NCCCCCCc1ccccc1,NCCCCC[CH]c1ccccc1 + [H],88.4
acetyl,CC(=O)CCCCCc1ccccc1,CC(=O)CCCC[CH]c1ccccc1 + [H],88.0
isopropyl,CC(C)CCCCCc1ccccc1,CC(C)CCCC[CH]c1ccccc1 + [H],88.2